Proton affinities, calculated (gas phase, 298.15 K, ±0.6 kcal/mol)

**CCOCC(=O)c1[nH]ncc1NC(=O)c1ccccc1**

ion formed: atom; proton affinity (kcal/mol)
CCOCC(=O)c1[nH]ncc1NC(=[OH+])c1ccccc1: O; 220.1
CCOCC(=O)c1[nH][nH+]cc1NC(=O)c1ccccc1: N; 218.6

**CCOCC(=O)c1ccc(F)c(NC(=O)c2nn[nH]n2)n1**

CCOCC(=O)c1ccc(F)c(NC(=O)c2nn[nH]n2)[nH+]1: N; 230.5
CC[OH+]CC(=O)c1ccc(F)c(NC(=O)c2nn[nH]n2)n1: O; 222.9
CCOCC(=O)c1ccc(F)c(NC(=[OH+])c2nn[nH]n2)n1: O; 217.5
CCOCC(=O)c1ccc(F)c(NC(=O)c2n[nH]n[nH+]2)n1: N; 216.5
CCOCC(=[OH+])c1ccc(F)c(NC(=O)c2nn[nH]n2)n1: O; 215.5
CCOCC(=O)c1ccc(F)c(NC(=O)c2n[nH][nH+]n2)n1: N; 194.1

**CCOCC(C)(C)c1cc(C(C)=O)ccc1F**

CCOCC(C)(C)c1cc(C(C)=[OH+])ccc1F: O; 209.9
CC[OH+]CC(C)(C)c1cc(C(C)=O)ccc1F: O; 204.5

**CCOCC(C)(CC(C)C[Si](C)(C)C)c1cc(SC)cs1**

CCOCC(C)(CC(C)C[Si](C)(C)C)c1cc([SH+]C)cs1: S; 206.4
CC[OH+]CC(C)(CC(C)C[Si](C)(C)C)c1cc(SC)cs1: O; 206.2

**CCOCC1CCCN1**

CCOCC1CCC[NH2+]1: N; 234.6

**CCOCC1CCCN1CC**

CCOCC1CCC[NH+]1CC: N; 241.8

**CCOCC1CCNC1**

CCOCC1CC[NH2+]C1: N; 237.7

**CCOCC1CN(CC)CC1(C(C)=O)C(O)O**

CCOCC1C[NH+](CC)CC1(C(C)=O)C(O)O: N; 234.5
CC[OH+]CC1CN(CC)CC1(C(C)=O)C(O)O: O; 215.8

**CCOCCC1CCC1**

CC[OH+]CCC1CCC1: O; 201.2

**CCOCCCc1n[nH]c(Cl)c1OCOc1nnco1**

CCOCCCc1[nH+][nH]c(Cl)c1OCOc1nnco1: N; 228.8
CCOCCCc1n[nH]c(Cl)c1OCOc1[nH+]nco1: N; 227.7
CC[OH+]CCCc1n[nH]c(Cl)c1OCOc1nnco1: O; 224.0
CCOCCCc1n[nH]c(Cl)c1OCOc1n[nH+]co1: N; 220.9

**CCOCN(C)c1ccncn1**

CCOCN(C)c1cc[nH+]cn1: N; 231.7
CCOCN(C)c1ccnc[nH+]1: N; 228.0
CCOC[NH+](C)c1ccncn1: N; 212.0